## Conformers, computed (gas phase, atoms numbered as in the SMILES, hydrogens last, from a machine-learned potential, ±0.1 kcal/mol)

### C[Si](C)(C)/C=C/CBr

{"conformer": "1", "shape": "C1-Si2-C5-C6 -61°; C5-C6-C7-Br8 -116°", "energy_above_the_lowest_kcal_per_mol": 0.00}
{"conformer": "2", "shape": "C1-Si2-C5-C6 -61°; C5-C6-C7-Br8 0°", "energy_above_the_lowest_kcal_per_mol": 1.11}

### ClC/C=C/CBr

{"conformer": "1", "shape": "Cl1-C2-C3-C4 118°; C3-C4-C5-Br6 -115°", "energy_above_the_lowest_kcal_per_mol": 0.00}
{"conformer": "2", "shape": "Cl1-C2-C3-C4 -120°; C3-C4-C5-Br6 -118°", "energy_above_the_lowest_kcal_per_mol": 0.24}
{"conformer": "3", "shape": "Cl1-C2-C3-C4 2°; C3-C4-C5-Br6 -113°", "energy_above_the_lowest_kcal_per_mol": 0.71}
{"conformer": "4", "shape": "Cl1-C2-C3-C4 1°; C3-C4-C5-Br6 0°", "energy_above_the_lowest_kcal_per_mol": 1.39}

### ClC/C=C\CBr

{"conformer": "1", "shape": "Cl1-C2-C3-C4 -108°; C3-C4-C5-Br6 -109°", "energy_above_the_lowest_kcal_per_mol": 0.00}
{"conformer": "2", "shape": "Cl1-C2-C3-C4 -118°; C3-C4-C5-Br6 116°", "energy_above_the_lowest_kcal_per_mol": 0.57}